# Geometry, computed (gas phase, Å, at the energy minimum)

49
C16H28N2O2S
H 5.361 -0.554 -0.665
H -4.308 2.593 -0.078
C 2.675 -0.655 -1.197
H -0.309 -1.936 -2.026
H -1.548 2.016 -0.711
H -0.610 2.130 1.414
N -2.665 -0.430 2.161
C -3.245 0.735 -0.429
H 0.298 -1.813 1.023
H 1.567 -1.692 -4.010
H -5.332 1.191 -0.357
C 2.583 -0.258 -2.671
C -1.620 1.717 1.381
C 0.771 -1.796 -1.974
H 5.373 0.966 0.239
C -4.086 -0.181 2.401
C -1.741 0.660 2.487
C 1.228 -0.950 -0.778
H 1.536 0.249 1.666
H -2.410 -1.245 2.705
H 2.911 1.182 -0.103
C -1.834 1.202 -0.045
O 3.383 -0.452 1.073
C -4.419 1.527 0.132
H 1.803 -2.570 0.507
H 2.445 0.816 -2.772
C 2.072 -0.702 1.538
N -0.919 0.109 -0.333
C 1.331 -1.021 -3.186
S -4.682 1.450 1.933
C 0.363 0.321 -0.726
C 1.285 -1.613 0.597
H -0.767 0.187 2.626
H 3.180 -1.629 -1.149
H -3.368 -0.310 -0.155
H -1.993 1.156 3.432
H -3.316 0.782 -1.519
H -4.348 -0.213 3.466
C 3.413 0.216 -0.197
C 4.867 0.411 -0.549
H -4.663 -0.954 1.892
H 4.957 0.966 -1.482
O 0.764 1.432 -1.041
H -2.304 2.542 1.566
H 3.483 -0.541 -3.214
H 0.586 -0.313 -3.549
H 1.238 -2.780 -1.897
H -1.172 -0.784 0.054
H 2.184 -1.162 2.519
SMILES: C[C@@H]1OCC[C@]2(C(=O)N[C@@H]3CCNCSCC3)CCC[C@@H]12

37
C11H19F2N3OS
H 0.999 2.501 -0.399
H 0.998 1.907 -2.054
H -1.153 2.767 -2.293
C -2.750 -0.608 -0.054
C -0.643 0.721 0.621
C 0.325 0.430 -0.560
H -3.719 -0.469 -0.530
S 1.785 0.538 1.679
H 1.943 0.244 -3.087
H -0.322 0.956 2.749
H -0.514 -1.761 1.723
C -1.009 2.381 -1.287
C 0.464 1.869 -1.108
H 3.350 -0.550 -0.971
H -1.216 3.198 -0.590
C 1.507 -1.781 0.356
C -0.103 0.231 1.964
C 1.592 -0.222 0.028
H -0.333 -1.132 4.396
F 0.319 -2.380 0.032
N 2.511 0.005 -1.059
H 1.684 -1.975 1.410
N 0.133 -1.523 3.588
H -0.462 1.782 0.795
C 1.728 -0.435 -2.264
H -2.145 -1.258 -0.683
N -0.526 -1.044 2.428
C 0.218 -0.394 -1.864
H -0.375 0.122 -2.612
H -0.180 -1.393 -1.749
H -2.896 -1.088 0.912
O -2.009 1.367 -1.151
H 1.094 -1.187 3.594
C -2.080 0.731 0.138
H -2.687 1.353 0.808
F 2.457 -2.459 -0.337
H 2.014 -1.441 -2.569
SMILES: C[C@@H]1OCC[C@@]23CCN[C@@]2(C(F)F)S[C@H](NN)[C@H]13

37
C11H19F2N3OS
C 0.936 1.103 -1.608
H 0.328 0.156 2.829
F 3.627 -1.959 -0.267
H -2.510 2.943 0.419
N -1.265 -0.850 1.872
H 1.419 -3.056 -1.025
C -0.610 2.040 0.688
H 3.291 -0.010 -0.020
N -1.309 -1.759 3.022
C 0.269 0.777 0.738
H -0.808 -2.601 -0.170
H 0.349 3.069 -2.273
S 1.336 -1.500 1.472
H -2.209 -2.223 2.945
C 1.439 -1.122 -0.365
H -1.010 1.995 -1.939
H 1.011 0.674 -2.607
C -0.809 -0.689 -1.164
H -2.421 1.365 -0.359
H -0.906 -2.737 -1.943
C 0.442 0.053 -0.606
H -1.702 -0.496 -0.583
N 0.984 -2.167 -1.229
H -0.978 -0.375 -2.194
F 3.178 -0.616 -1.914
C 2.915 -0.846 -0.607
C -2.121 1.931 0.518
H -2.599 1.485 1.388
H 1.259 1.194 0.957
C 0.064 -0.252 1.847
H -0.640 -2.488 2.783
H -1.894 -0.103 2.147
O -0.073 2.896 -0.319
H 1.925 1.469 -1.328
H -0.429 2.584 1.618
C -0.010 2.291 -1.603
C -0.468 -2.176 -1.120
SMILES: C[C@@H]1OCC[C@@]23CCN[C@]2(C(F)F)S[C@H](NN)[C@H]13